Computed reaction enthalpies from bond strengths (isolated molecules, 298.15 K, bond dissociation enthalpies in kJ/mol, from a machine-learned potential, ±3 kJ/mol)

O=C(Cc1cccc(Cl)c1)C1NCC2CCOC21 + chlorine, ClCl -> O=C(Cc1cc(Cl)cc(Cl)c1)C1NCC2CCOC21 + hydrogen chloride, Cl: ΔH -121.2 kJ/mol
  broken: C-H in O=C(Cc1cccc(Cl)c1)C1NCC2CCOC21 471.9, Cl-Cl in chlorine, ClCl 242.0
  formed: C-Cl in O=C(Cc1cc(Cl)cc(Cl)c1)C1NCC2CCOC21 404.0, H-Cl in hydrogen chloride, Cl 431.1